Conformers of CN(C)[C@@H](O)/C=C/C1CCC1, computed (isolated molecules, atoms numbered as in the SMILES, hydrogens last, ±0.4 kJ/mol):

conformer: shape | energy above the lowest (kJ/mol)
1: C1-N2-C4-O5 63°; N2-C4-O5-H19 78°; N2-C4-C6-C7 -143°; C6-C7-C8-C9 -129° | 0.00
2: C1-N2-C4-O5 -70°; N2-C4-O5-H19 -43°; N2-C4-C6-C7 102°; C6-C7-C8-C9 -129° | 0.15
3: C1-N2-C4-O5 -71°; N2-C4-O5-H19 -44°; N2-C4-C6-C7 102°; C6-C7-C8-C9 116° | 1.36
4: C1-N2-C4-O5 61°; N2-C4-O5-H19 55°; N2-C4-C6-C7 129°; C6-C7-C8-C9 127° | 3.38